Calculated deprotonation enthalpies (isolated molecules, 298.15 K, ±2 kJ/mol)

COP(=O)(CC(=O)CNC(C)=O)OC:

ion formed	atom	deprotonation enthalpy (kJ/mol)
COP(=O)([CH-]C(=O)CNC(C)=O)OC	C	1415.6
COP(=O)(CC(=O)[CH-]NC(C)=O)OC	C	1463.0
COP(=O)(CC(=O)C[N-]C(C)=O)OC	N	1466.8
[CH2-]C(=O)NCC(=O)CP(=O)(OC)OC	C	1533.3

COP(=O)(OC)OCC(=O)CBr:

ion formed	atom	deprotonation enthalpy (kJ/mol)
COP(=O)(OC)O[CH-]C(=O)CBr	C	1443.5
COP(=O)(OC)OCC(=O)[CH-]Br	C	1449.2

COP(=O)(OC)OCC(=O)Cc1ccccc1:

ion formed	atom	deprotonation enthalpy (kJ/mol)
COP(=O)(OC)OCC(=O)[CH-]c1ccccc1	C	1421.3
COP(=O)(OC)O[CH-]C(=O)Cc1ccccc1	C	1468.9